# Computed tautomeric equilibria (isolated molecules, 298.15 K, ±0.7 kcal/mol)

tautomer A	tautomer B	ΔH (A to B) (kcal/mol)	ΔG (A to B) (kcal/mol)
C=C(O)Oc1cc(C2CC2)nc([N+](=O)[O-])n1	CC(=O)Oc1cc(C2CC2)nc([N+](=O)[O-])n1	-19.6	-20.7
C=C(O)Oc1cc(CN)[nH]c(=N)n1	CC(=O)Oc1cc(CN)nc(N)n1	-32.3	-33.6
C=C(O)Oc1cc(CN)nc(N)n1	CC(=O)Oc1cc(CN)nc(N)n1	-19.7	-20.7
CC(=O)Oc1cc(CN)nc(=N)[nH]1	CC(=O)Oc1cc(CN)nc(N)n1	-19.4	-19.0
C=C(O)Oc1cc(CN)nc(=N)[nH]1	CC(=O)Oc1cc(CN)nc(N)n1	-43.9	-44.4
CC(=O)Oc1cc(Cl)nc(C(=N)O)n1	CC(=O)Oc1cc(Cl)nc(C(N)=O)n1	-11.3	-11.9
C=C(O)Oc1cc(Cl)nc(C(=N)O)n1	CC(=O)Oc1cc(Cl)nc(C(N)=O)n1	-32.4	-33.9
C=C(O)Oc1cc(Cl)nc(C(N)=O)n1	CC(=O)Oc1cc(Cl)nc(C(N)=O)n1	-18.4	-19.5
C=C(O)Oc1cc(N(C)C)ncn1	CC(=O)Oc1cc(N(C)C)ncn1	-19.3	-20.2
C=C(O)Oc1cc(=N)nc(CN)[nH]1	CC(=O)Oc1cc(N)nc(CN)n1	-42.2	-42.8
C=C(O)Oc1cc(N)nc(CN)n1	CC(=O)Oc1cc(N)nc(CN)n1	-20.1	-21.2
CC(=O)Oc1cc(=N)[nH]c(CN)n1	CC(=O)Oc1cc(N)nc(CN)n1	-11.5	-12.0
CC(=O)Oc1cc(=N)nc(CN)[nH]1	CC(=O)Oc1cc(N)nc(CN)n1	-19.1	-19.2
C=C(O)OC1=NC(S(C)(=O)=O)=CC(=C(C)C)N1	CC(=O)Oc1nc(C(C)C)cc(S(C)(=O)=O)n1	-33.3	-33.6
CC(=O)OC1=NC(=C(C)C)C=C(S(C)(=O)=O)N1	CC(=O)Oc1nc(C(C)C)cc(S(C)(=O)=O)n1	-16.2	-15.8
CC(=O)OC1=NC(S(C)(=O)=O)=CC(=C(C)C)N1	CC(=O)Oc1nc(C(C)C)cc(S(C)(=O)=O)n1	-14.7	-14.1
C=C(O)OC1=NC(=C(C)C)C=C(S(C)(=O)=O)N1	CC(=O)Oc1nc(C(C)C)cc(S(C)(=O)=O)n1	-34.8	-35.2
C=C(O)Oc1nc(CN)cc(S(C)(=O)=O)n1	CC(=O)Oc1nc(CN)cc(S(C)(=O)=O)n1	-21.8	-22.9
C=C(O)Oc1nc(=N)cc(-c2ccccc2)[nH]1	CC(=O)Oc1nc(N)cc(-c2ccccc2)n1	-36.7	-37.7
CC(=O)Oc1nc(=N)cc(-c2ccccc2)[nH]1	CC(=O)Oc1nc(N)cc(-c2ccccc2)n1	-17.7	-17.8
C=C(O)Oc1nc(N)cc(-c2ccccc2)n1	CC(=O)Oc1nc(N)cc(-c2ccccc2)n1	-19.9	-20.9
C=C(O)Oc1nc(-c2ccccc2)cc(=N)[nH]1	CC(=O)Oc1nc(N)cc(-c2ccccc2)n1	-32.3	-33.4
C=C(O)Oc1nc(O)cc(S(C)(=O)=O)n1	CC(=O)Oc1nc(O)cc(S(C)(=O)=O)n1	-20.8	-21.8
CC(=O)Oc1nc(=O)cc(S(C)(=O)=O)[nH]1	CC(=O)Oc1nc(O)cc(S(C)(=O)=O)n1	-8.5	-8.5
CC(=O)Oc1nc(S(C)(=O)=O)cc(=O)[nH]1	CC(=O)Oc1nc(O)cc(S(C)(=O)=O)n1	-0.3	-0.5
C=C(O)Oc1nc(S(C)(=O)=O)cc(=O)[nH]1	CC(=O)Oc1nc(O)cc(S(C)(=O)=O)n1	-19.6	-20.5
C=C(C)C1=NC(=C(C)O)C=C(c2ccccc2)N1	CC(=O)c1cc(-c2ccccc2)nc(C(C)C)n1	-24.7	-25.0
C=C(C)C1=NC(c2ccccc2)=CC(C(C)=O)N1	CC(=O)c1cc(-c2ccccc2)nc(C(C)C)n1	-27.6	-27.3
C=C(C)C1=NC(c2ccccc2)=CC(C(=C)O)N1	CC(=O)c1cc(-c2ccccc2)nc(C(C)C)n1	-39.5	-39.7
CC(=O)C1=NC(=C(C)C)NC(c2ccccc2)=C1	CC(=O)c1cc(-c2ccccc2)nc(C(C)C)n1	-21.5	-20.4
C=C(O)c1cc(C#N)nc(CN)n1	CC(=O)c1cc(C#N)nc(CN)n1	-6.8	-7.6
C=C(O)c1cc(C(C)(C)C)ncn1	CC(=O)c1cc(C(C)(C)C)ncn1	-7.3	-8.1